# Enthalpies of isomers, computed (isolated molecules, 298.15 K, from a machine-learned potential, ±0.3 kcal/mol)

## C16H22N2O2

isomer: enthalpy above the lowest of these (kcal/mol)
- O=C(N[C@@H]1CCO[C@H]2CCCCC[C@@H]21)c1ccncc1: 1.1
- O=C(N[C@@H]1CCO[C@H]2CCCCC[C@H]21)c1ccncc1: 0.8
- O=C(N[C@@H]1CCO[C@@H]2CCCCC[C@H]12)c1ccncc1: 0.3
- O=C(N[C@@H]1CCO[C@@H]2CCCCC[C@@H]12)c1ccncc1: 0.0

## C6H8F3NOS

- C=C[C@@H](N/C=C/S)OC(F)(F)F: 2.8
- C=C[C@@H](N/C=C\S)OC(F)(F)F: 0.0